Computed conformers (gas phase, atoms numbered as in the SMILES, hydrogens last, ±0.4 kJ/mol)

C=C/C(CC#N)=N/C:

{"conformer": "1", "shape": "C1-C2-C3-C4 -6°; C2-C3-C4-C5 85°", "relative_energy_kj_per_mol": 0.0}
{"conformer": "2", "shape": "C1-C2-C3-C4 -7°; C2-C3-C4-C5 109°", "relative_energy_kj_per_mol": 0.4}
{"conformer": "3", "shape": "C1-C2-C3-C4 -174°; C2-C3-C4-C5 -96°", "relative_energy_kj_per_mol": 9.2}

C=C/C(CC#N)=N\C:

{"conformer": "1", "shape": "C1-C2-C3-C4 0°; C2-C3-C4-C5 67°", "relative_energy_kj_per_mol": 0.0}
{"conformer": "2", "shape": "C1-C2-C3-C4 131°; C2-C3-C4-C5 54°", "relative_energy_kj_per_mol": 7.7}
{"conformer": "3", "shape": "C1-C2-C3-C4 -135°; C2-C3-C4-C5 56°", "relative_energy_kj_per_mol": 9.0}

CS[C@@H]1CCC[C@]1(Br)C(F)(F)F:

{"conformer": "1", "shape": "C1-S2-C3-C4 -160°; C6-C7-C9-F10 -65°", "relative_energy_kj_per_mol": 0.0}
{"conformer": "2", "shape": "C1-S2-C3-C4 51°; C6-C7-C9-F10 66°", "relative_energy_kj_per_mol": 3.9}
{"conformer": "3", "shape": "C1-S2-C3-C4 -66°; C6-C7-C9-F10 -62°", "relative_energy_kj_per_mol": 6.2}
{"conformer": "4", "shape": "C1-S2-C3-C4 41°; C6-C7-C9-F10 -60°", "relative_energy_kj_per_mol": 7.5}

O=CCC(=O)OC(=O)Cc1ccc(F)cc1:

{"conformer": "1", "shape": "O1-C2-C3-C4 -12°; C2-C3-C4-O5 -128°; C3-C4-O6-C7 23°; C4-O6-C7-O8 26°; O6-C7-C9-C10 177°", "relative_energy_kj_per_mol": 0.0}
{"conformer": "2", "shape": "O1-C2-C3-C4 -136°; C2-C3-C4-O5 -4°; C3-C4-O6-C7 160°; C4-O6-C7-O8 140°; O6-C7-C9-C10 -37°", "relative_energy_kj_per_mol": 2.3}
{"conformer": "3", "shape": "O1-C2-C3-C4 140°; C2-C3-C4-O5 9°; C3-C4-O6-C7 -162°; C4-O6-C7-O8 -139°; O6-C7-C9-C10 37°", "relative_energy_kj_per_mol": 2.3}
{"conformer": "4", "shape": "O1-C2-C3-C4 0°; C2-C3-C4-O5 -100°; C3-C4-O6-C7 -161°; C4-O6-C7-O8 -139°; O6-C7-C9-C10 144°", "relative_energy_kj_per_mol": 3.9}
{"conformer": "5", "shape": "O1-C2-C3-C4 -141°; C2-C3-C4-O5 -31°; C3-C4-O6-C7 44°; C4-O6-C7-O8 17°; O6-C7-C9-C10 77°", "relative_energy_kj_per_mol": 4.4}

COc1ccc(N)cc1C(=O)O:

{"conformer": "1", "shape": "C1-O2-C3-C4 2°; C5-C6-N7-H18 -159°; C8-C9-C10-O11 0°; C9-C10-O12-H21 0°", "relative_energy_kj_per_mol": 0.0}
{"conformer": "2", "shape": "C1-O2-C3-C4 -74°; C5-C6-N7-H18 29°; C8-C9-C10-O11 7°; C9-C10-O12-H21 0°", "relative_energy_kj_per_mol": 4.8}
{"conformer": "3", "shape": "C1-O2-C3-C4 1°; C5-C6-N7-H18 30°; C8-C9-C10-O11 15°; C9-C10-O12-H21 179°", "relative_energy_kj_per_mol": 11.6}
{"conformer": "4", "shape": "C1-O2-C3-C4 89°; C5-C6-N7-H18 -29°; C8-C9-C10-O11 -153°; C9-C10-O12-H21 -178°", "relative_energy_kj_per_mol": 15.4}

C1CN[C@@H]2SCCC[C@]2(O[C@@]23CCSC[C@@H]2NCSC3)C1:

{"conformer": "1", "shape": "C8-C9-O10-C11 44°; C9-O10-C11-C12 50°; S5 on C4 axial; C8 on C9 equatorial; O10 on C9 axial; N3 on C4 equatorial; O10 on C9 equatorial; C21 on C9 axial; O10 on C11 equatorial; C20 on C11 axial; N17 on C16 equatorial; O10 on C11 axial; C12 on C11 equatorial; C15 on C16 axial", "relative_energy_kj_per_mol": 0.0}
{"conformer": "2", "shape": "C8-C9-O10-C11 -149°; C9-O10-C11-C12 -178°; S5 on C4 equatorial; C8 on C9 axial; O10 on C9 equatorial; N3 on C4 axial; O10 on C9 axial; C21 on C9 equatorial; O10 on C11 axial; C20 on C11 equatorial; N17 on C16 axial; O10 on C11 equatorial; C12 on C11 axial; C15 on C16 equatorial", "relative_energy_kj_per_mol": 6.2}
{"conformer": "3", "shape": "C8-C9-O10-C11 -52°; C9-O10-C11-C12 -41°; S5 on C4 axial; C8 on C9 equatorial; O10 on C9 axial; N3 on C4 equatorial; O10 on C9 equatorial; C21 on C9 axial; O10 on C11 equatorial; C20 on C11 axial; N17 on C16 equatorial; O10 on C11 axial; C12 on C11 equatorial; C15 on C16 axial", "relative_energy_kj_per_mol": 13.2}
{"conformer": "4", "shape": "C8-C9-O10-C11 -91°; C9-O10-C11-C12 49°", "relative_energy_kj_per_mol": 14.4}
{"conformer": "5", "shape": "C8-C9-O10-C11 44°; C9-O10-C11-C12 49°", "relative_energy_kj_per_mol": 20.2}